Bonds broken and formed, calculated (gas phase, 298.15 K, bond dissociation enthalpies in kcal/mol, from a machine-learned potential, ±0.5 kcal/mol)

O=Cc1ccccc1O + methane (C) → acetaldehyde (CC=O) + phenol (Oc1ccccc1); broken C-C in O=Cc1ccccc1O 106.1, C-H in methane (C) 104.7; formed C-C in acetaldehyde (CC=O) 84.4, C-H in phenol (Oc1ccccc1) 113.2; ΔH 210.8 - 197.6 = 13.2 kcal/mol

NN1CCC(C(=O)O)C1 + hydrogen ([H][H]) → formic acid (O=CO) + NN1CCCC1; broken C-C in NN1CCC(C(=O)O)C1 90.3, H-H in hydrogen ([H][H]) 104.1; formed C-H in formic acid (O=CO) 98.4, C-H in NN1CCCC1 97.6; ΔH 194.4 - 196.0 = -1.6 kcal/mol